# Computed geometry and vibrations (gas phase, Å, at the energy minimum)

## OCO/C=C/CF, C4H7FO2

Frequencies (harmonic, cm-1): 84, 99, 150, 224, 262, 348, 369, 487, 529, 676, 833, 939, 971, 1001, 1022, 1066, 1108, 1165, 1216, 1273, 1294, 1324, 1376, 1404, 1417, 1453, 1518, 1529, 1711, 3057, 3066, 3109, 3128, 3196, 3213, 3840
Zero-point energy: 296 kJ/mol
Entropy at 298.15 K (vibrations below 60 cm^-1 counted as 60): 361.7 J/(mol K)
Rotational constants (GHz): 5.777, 1.225, 1.084

14
C4H7FO2
H 2.342 0.897 1.544
F 1.546 2.567 0.787
C 0.441 -0.155 -0.821
C 1.848 1.213 0.625
O -2.330 -0.292 0.199
C 0.614 0.432 0.365
H -2.083 -2.139 -0.687
O -0.586 -0.949 -1.219
H 1.164 -0.047 -1.618
H -0.982 -1.689 0.654
H -0.132 0.380 1.143
H -2.878 -0.015 -0.539
C -1.513 -1.335 -0.228
H 2.549 1.131 -0.205

## OCO/C=C\CF, C4H7FO2

Frequencies (harmonic, cm-1): 33, 52, 129, 188, 284, 339, 383, 536, 560, 696, 762, 946, 953, 993, 1034, 1059, 1105, 1132, 1174, 1256, 1288, 1315, 1390, 1401, 1438, 1468, 1521, 1536, 1728, 3065, 3067, 3127, 3134, 3177, 3211, 3831
Zero-point energy: 295 kJ/mol
Entropy at 298.15 K (vibrations below 60 cm^-1 counted as 60): 369.8 J/(mol K)
Rotational constants (GHz): 6.730, 1.096, 1.064

14
C4H7FO2
C -1.351 -0.760 0.120
F -0.831 -3.047 -0.146
C 1.301 1.649 0.049
H 2.416 0.777 1.352
H -2.260 -0.843 0.697
H -1.829 -2.019 -1.543
O 0.565 0.524 -0.380
H 2.094 1.757 -0.687
H 0.666 2.534 0.064
C -0.590 0.316 0.314
C -1.018 -1.847 -0.836
O 1.791 1.506 1.344
H -0.851 1.087 1.029
H -0.102 -1.631 -1.378

## OCO/C=C/[SiH3], C3H8O2Si

Frequencies (harmonic, cm-1): 104, 115, 151, 201, 244, 293, 359, 480, 614, 659, 668, 826, 866, 953, 954, 964, 983, 992, 1065, 1098, 1179, 1262, 1304, 1380, 1404, 1448, 1530, 1649, 2242, 2246, 2249, 3068, 3128, 3178, 3189, 3842
Zero-point energy: 280 kJ/mol
Entropy at 298.15 K (vibrations below 60 cm^-1 counted as 60): 361.7 J/(mol K)
Rotational constants (GHz): 7.286, 1.243, 1.119

14
C3H8O2Si
H 1.837 2.306 -0.815
H 0.192 3.126 0.521
H 0.873 -0.441 0.667
H 0.595 -3.280 -0.699
H -0.750 -3.121 1.260
H -1.702 -2.586 -0.883
Si -0.482 -2.502 -0.054
O -0.585 1.568 -0.432
C 0.404 2.061 0.444
H -1.624 -0.016 -1.074
C -0.016 -0.728 0.119
O 1.702 1.818 0.001
H 0.314 1.578 1.416
C -0.756 0.218 -0.471

## OCO/C=C\c1ccc(F)cc1, C9H9FO2

Frequencies (harmonic, cm-1): 23, 46, 96, 119, 153, 251, 289, 308, 379, 418, 423, 449, 474, 558, 586, 641, 719, 723, 761, 790, 829, 850, 858, 931, 960, 982, 1005, 1035, 1057, 1099, 1119, 1147, 1182, 1223, 1260, 1270, 1312, 1325, 1342, 1401, 1430, 1444, 1468, 1535, 1552, 1633, 1656, 1713, 3064, 3126, 3172, 3182, 3193, 3210, 3216, 3242, 3830
Zero-point energy: 431 kJ/mol
Entropy at 298.15 K (vibrations below 60 cm^-1 counted as 60): 433.5 J/(mol K)
Rotational constants (GHz): 2.713, 0.379, 0.343

21
C9H9FO2
C 0.325 -1.592 0.994
H -1.083 -0.658 3.719
H 1.186 -0.491 3.906
H -0.779 -2.335 3.168
H -1.483 2.928 -0.789
C -0.397 -1.315 3.189
C 0.542 -1.263 -0.284
C 0.323 1.216 -3.085
C 0.180 -0.045 -1.006
C -0.432 2.216 -2.503
O 0.852 -1.385 3.800
H 1.208 -0.702 -2.772
C 0.620 0.091 -2.329
H 1.076 -2.011 -0.856
C -0.585 0.994 -0.457
H -0.943 0.915 0.557
H 0.679 -2.532 1.396
H 0.664 1.322 -4.104
C -0.893 2.125 -1.203
O -0.332 -0.789 1.881
F -0.728 3.312 -3.223

## S/C=C/OCS, C3H6OS2

Frequencies (harmonic, cm-1): 83, 139, 182, 208, 246, 270, 354, 410, 576, 712, 777, 818, 907, 944, 966, 976, 1075, 1178, 1277, 1310, 1348, 1362, 1484, 1660, 2682, 2714, 3065, 3164, 3208, 3215
Zero-point energy: 223 kJ/mol
Entropy at 298.15 K (vibrations below 60 cm^-1 counted as 60): 365.4 J/(mol K)
Rotational constants (GHz): 5.065, 1.005, 0.878

12
C3H6OS2
H -0.514 1.932 0.911
H -3.335 -0.242 0.996
H 1.423 -1.014 0.286
C -0.229 0.940 0.592
H -0.752 -1.124 0.536
C 1.484 -0.264 -0.503
H 1.173 -0.110 -2.830
H 2.523 -0.069 -0.740
S 0.662 -0.975 -1.948
S -2.402 0.084 1.899
O 0.956 0.966 -0.064
C -0.992 -0.124 0.863

## S/C=C/OCc1ccccc1, C9H10OS

Frequencies (harmonic, cm-1): 29, 44, 135, 154, 171, 225, 244, 317, 359, 400, 409, 470, 546, 626, 633, 708, 746, 782, 822, 863, 897, 924, 950, 967, 987, 991, 1008, 1018, 1043, 1050, 1105, 1174, 1190, 1197, 1233, 1281, 1300, 1330, 1352, 1356, 1404, 1488, 1500, 1534, 1635, 1655, 1660, 2678, 3032, 3103, 3166, 3183, 3192, 3200, 3207, 3209, 3210
Zero-point energy: 437 kJ/mol
Entropy at 298.15 K (vibrations below 60 cm^-1 counted as 60): 426.2 J/(mol K)
Rotational constants (GHz): 1.564, 0.532, 0.473

21
C9H10OS
C 1.991 0.873 -1.326
C -1.694 -1.030 1.695
H -1.118 0.576 -1.770
H 2.309 3.029 1.218
H 2.363 1.592 -2.043
C 0.847 -1.183 -1.118
H 0.163 -2.051 1.351
H -1.845 -1.477 2.668
H -3.124 1.165 -0.449
C -0.563 -1.354 0.952
H -3.494 0.137 1.770
H 1.646 -1.550 -0.467
H 1.824 0.341 0.726
C -1.285 0.124 -0.802
C 2.202 1.029 -0.014
C -2.619 -0.123 1.192
C -0.354 -0.783 -0.300
C -2.410 0.455 -0.056
H 0.581 -1.976 -1.814
S 3.235 2.347 0.531
O 1.344 -0.140 -1.944